**Calculated reaction thermochemistry (gas phase, 298.15 K, ±0.6 kcal/mol)**

reaction: ΔH (kcal/mol)
- COCSC[N+](=O)[O-] + ClCl ⇌ COC(Cl)SC[N+](=O)[O-] + Cl: -29.4